Calculated positions (nm), relaxed molecules. Atoms in no particular order

18
C7H9BrO
Br 0.2979 0.0487 -0.0337
H 0.0990 0.1665 0.0541
C -0.0401 -0.0116 0.2185
C -0.0615 0.0970 -0.1574
C -0.0863 -0.1192 -0.2033
C 0.0187 0.0237 -0.0759
H -0.0621 0.0918 0.2454
C 0.1119 0.0609 0.0320
H -0.0701 0.2042 -0.1578
C 0.0989 -0.0241 0.1574
H 0.1750 0.0078 0.2284
H -0.2024 0.0242 -0.3178
H -0.0474 -0.0719 0.3089
C -0.1304 0.0033 -0.2408
H -0.1169 -0.0453 0.1490
H -0.1087 -0.2190 -0.2362
H 0.1200 -0.1277 0.1314
O 0.0044 -0.1090 -0.1025

Bonds of each atom but hydrogen, with their lengths:
Br1: C8 0.1976
C3: H7 0.1091, C10 0.1523, H13 0.1089, H15 0.1089
C4: C6 0.1358, H9 0.1075, C14 0.1431
C5: C14 0.1355, H16 0.1074, O18 0.1360
C6: C4 0.1358, C8 0.1474, O18 0.1361
C8: Br1 0.1976, H2 0.1087, C6 0.1474, C10 0.1520
C10: C3 0.1523, C8 0.1520, H11 0.1089, H17 0.1089
C14: C4 0.1431, C5 0.1355, H12 0.1075
O18: C5 0.1360, C6 0.1361

Aromatic bonds: C4:C6, C4:C14, C5:C14, C5:O18, C6:O18

C8 [C@@H]: H2, Br1, C6 clockwise seen from C10

SMILES: CC[C@@H](Br)c1ccco1

Atoms in the order of the SMILES: C3, C10, C8, Br1, C6, C4, C14, C5, O18

32
C14H18
H 0.1106 0.2320 0.1349
H -0.0351 -0.1378 0.0517
C 0.1615 0.1463 0.0905
H 0.2037 -0.2815 0.4135
C 0.0624 0.0458 0.0388
C -0.1301 0.2587 -0.2088
C 0.1121 -0.1351 0.2112
H -0.1925 0.2014 -0.5147
H -0.0269 -0.1092 -0.1665
H 0.1019 -0.3374 0.1296
H -0.2881 0.3092 -0.4133
C -0.0535 0.2203 -0.0990
H 0.0129 -0.1174 0.4149
H -0.0719 -0.2172 0.2952
H -0.3385 0.1418 -0.4369
C -0.0170 0.0869 -0.0795
C 0.1647 -0.2805 0.1983
C -0.0573 -0.0059 -0.1763
H 0.2231 0.1843 0.0089
H 0.2269 0.1043 0.1663
C -0.1714 0.1658 -0.3038
C -0.2522 0.2070 -0.4236
H -0.0238 0.2954 -0.0272
C 0.0260 -0.1848 0.3304
C 0.0426 -0.0749 0.0945
H 0.1919 -0.0714 0.2489
H 0.0802 -0.4012 0.3707
C 0.1224 -0.3044 0.3447
H 0.2691 -0.2944 0.1711
C -0.1333 0.0328 -0.2856
H -0.1580 0.3626 -0.2203
H -0.1625 -0.0414 -0.3589

Bonds of each atom but hydrogen, with their lengths:
C3: H1 0.1091, C5 0.1503, H19 0.1091, H20 0.1086
C5: C3 0.1503, C16 0.1483, C25 0.1344
C6: C12 0.1393, C21 0.1391, H31 0.1082
C7: C17 0.1552, C24 0.1552, C25 0.1486, H26 0.1088
C12: C6 0.1393, C16 0.1397, H23 0.1081
C16: C5 0.1483, C12 0.1397, C18 0.1400
C17: C7 0.1552, H10 0.1091, C28 0.1543, H29 0.1088
C18: H9 0.1081, C16 0.1400, C30 0.1386
C21: C6 0.1391, C22 0.1503, C30 0.1395
C22: H8 0.1091, H11 0.1088, H15 0.1090, C21 0.1503
C24: C7 0.1552, H13 0.1089, H14 0.1090, C28 0.1543
C25: H2 0.1087, C5 0.1344, C7 0.1486
C28: H4 0.1089, C17 0.1543, C24 0.1543, H27 0.1088
C30: C18 0.1386, C21 0.1395, H32 0.1083

Double bond: C5=C25
Aromatic bonds: C6:C12, C6:C21, C12:C16, C16:C18, C18:C30, C21:C30

C5=C25 E: C16 and C7 on opposite sides

SMILES: C/C(=C\C1CCC1)c1ccc(C)cc1

Atoms in the order of the SMILES: C3, C5, C25, C7, C24, C28, C17, C16, C18, C30, C21, C22, C6, C12

25
C9H12O3S
O 0.2362 -0.4041 -0.3050
C -0.1423 0.4886 0.1437
C 0.1235 -0.3803 -0.2192
H -0.1331 0.5720 0.2130
S -0.1261 0.3425 0.2415
H -0.0664 -0.2015 -0.1513
H 0.0274 -0.3966 -0.2669
H 0.1365 -0.0452 0.0250
C -0.1510 0.2128 0.1267
H 0.2830 -0.4947 -0.1188
H 0.2311 -0.2429 -0.0888
H 0.1766 -0.5941 -0.2311
H 0.0467 0.1489 0.1405
C 0.2109 -0.4964 -0.1995
C -0.0636 0.0158 0.0083
H -0.1610 -0.0038 -0.0352
H -0.2402 0.4895 0.0967
C 0.0398 -0.0659 -0.0196
C -0.0503 0.1300 0.0958
H -0.0626 0.4911 0.0699
C 0.0301 -0.1811 -0.1062
C 0.1336 -0.2625 -0.1322
O 0.0091 0.3362 0.2887
O -0.2356 0.3401 0.3340
H -0.2521 0.2017 0.0899

Bonds of each atom but hydrogen, with their lengths:
O1: C3 0.1436, C14 0.1424
C2: H4 0.1088, S5 0.1766, H17 0.1086, H20 0.1086
C3: O1 0.1436, H7 0.1085, C14 0.1466, C22 0.1468
S5: C2 0.1766, C9 0.1750, O23 0.1433, O24 0.1434
C9: S5 0.1750, C19 0.1340, H25 0.1082
C14: O1 0.1424, C3 0.1466, H10 0.1082, H12 0.1083
C15: H16 0.1085, C18 0.1347, C19 0.1445
C18: H8 0.1085, C15 0.1347, C21 0.1444
C19: C9 0.1340, H13 0.1085, C15 0.1445
C21: H6 0.1085, C18 0.1444, C22 0.1342
C22: C3 0.1468, H11 0.1085, C21 0.1342
O23: S5 0.1433
O24: S5 0.1434

Double bonds: S5=O23, S5=O24, C9=C19, C15=C18, C21=C22

C9=C19 E: S5 and C15 on opposite sides
C15=C18 E: C19 and C21 on opposite sides
C21=C22 E: C18 and C3 on opposite sides

SMILES: CS(=O)(=O)/C=C/C=C/C=C/[C@@H]1CO1

Atoms in the order of the SMILES: C2, S5, O23, O24, C9, C19, C15, C18, C21, C22, C3, C14, O1

29
C9H15F3OSi
C 0.0704 -0.0033 0.0619
H -0.0593 0.1353 -0.1748
C -0.2251 -0.0942 0.0258
C 0.0826 0.0234 -0.3021
H -0.2581 0.2126 0.1461
H -0.1909 -0.1976 0.0321
C -0.1624 0.1980 0.0959
Si -0.1075 0.0202 0.1144
H 0.0172 -0.1631 -0.2048
C -0.1077 -0.0226 0.2963
C -0.0492 0.0459 -0.2343
F 0.4587 -0.1146 -0.0385
F 0.3123 -0.1653 0.1106
H 0.1415 0.0069 0.1431
H -0.2368 -0.0689 -0.0794
H -0.2076 -0.0119 0.3390
H -0.3236 -0.0889 0.0727
C 0.1182 -0.0410 -0.0568
H -0.0405 0.0426 0.3523
F 0.3634 0.0406 0.0754
C 0.0437 -0.0604 -0.1833
H -0.0753 -0.1255 0.3125
O 0.2530 -0.0715 -0.0831
H 0.1600 0.0972 -0.2866
H 0.0834 -0.0244 -0.3988
H -0.1749 0.2275 -0.0082
H -0.1391 0.0139 -0.2849
H -0.0903 0.2659 0.1416
C 0.3440 -0.0772 0.0157

Bonds of each atom but hydrogen, with their lengths:
C1: Si8 0.1870, H14 0.1084, C18 0.1334
C3: H6 0.1091, Si8 0.1865, H15 0.1088, H17 0.1092
C4: C11 0.1499, C21 0.1505, H24 0.1081, H25 0.1079
C7: H5 0.1090, Si8 0.1870, H26 0.1089, H28 0.1091
Si8: C1 0.1870, C3 0.1865, C7 0.1870, C10 0.1869
C10: Si8 0.1869, H16 0.1092, H19 0.1091, H22 0.1091
C11: H2 0.1079, C4 0.1499, C21 0.1501, H27 0.1080
F12: C29 0.1323
F13: C29 0.1333
C18: C1 0.1334, C21 0.1481, O23 0.1407
F20: C29 0.1335
C21: C4 0.1505, H9 0.1082, C11 0.1501, C18 0.1481
O23: C18 0.1407, C29 0.1344
C29: F12 0.1323, F13 0.1333, F20 0.1335, O23 0.1344

Double bond: C1=C18

C1=C18 E: Si8 and O23 on opposite sides

SMILES: C[Si](C)(C)/C=C(/OC(F)(F)F)C1CC1

Atoms in the order of the SMILES: C3, Si8, C7, C10, C1, C18, O23, C29, F12, F20, F13, C21, C11, C4

23
C7H13NO2
C -0.0853 -0.1856 0.1410
H 0.1088 -0.2133 -0.0627
H 0.0886 -0.0060 -0.1814
C 0.0991 0.1995 -0.0940
H 0.2331 0.3522 -0.0289
N 0.1642 -0.0247 -0.1153
H -0.1322 -0.1640 -0.1205
H -0.0724 -0.1735 0.2483
C 0.1270 0.3291 -0.0241
H -0.0147 0.0154 0.0974
H 0.0688 0.4077 -0.0707
H 0.1915 -0.1241 0.0645
O 0.1827 0.1035 -0.0506
C -0.1454 -0.0892 -0.0420
H -0.2708 -0.0697 0.1361
C -0.0194 -0.0816 0.0475
H -0.0558 -0.2868 0.1128
C 0.1148 -0.1163 -0.0126
H -0.1818 0.0030 -0.0865
H -0.2927 -0.2283 0.0600
C -0.2216 -0.1481 0.0788
O 0.0143 0.1813 -0.1778
H 0.0993 0.3201 0.0808

Bonds of each atom but hydrogen, with their lengths:
C1: H8 0.1087, C16 0.1546, H17 0.1091, C21 0.1544
C4: C9 0.1499, O13 0.1345, O22 0.1206
N6: H3 0.1021, O13 0.1448, C18 0.1462
C9: C4 0.1499, H5 0.1087, H11 0.1083, H23 0.1089
O13: C4 0.1345, N6 0.1448
C14: H7 0.1092, C16 0.1547, H19 0.1087, C21 0.1545
C16: C1 0.1546, H10 0.1092, C14 0.1547, C18 0.1511
C18: H2 0.1093, N6 0.1462, H12 0.1090, C16 0.1511
C21: C1 0.1544, C14 0.1545, H15 0.1089, H20 0.1088
O22: C4 0.1206

Double bond: C4=O22

SMILES: CC(=O)ONCC1CCC1

Atoms in the order of the SMILES: C9, C4, O22, O13, N6, C18, C16, C14, C21, C1

16
C6H7FO2
C 0.0782 -0.0832 0.1288
C 0.1440 0.0218 0.0424
O -0.1152 -0.1640 0.2429
O 0.1353 -0.1823 0.1675
H -0.1329 -0.0286 0.0955
H -0.0772 0.2071 -0.3191
F -0.0537 0.0541 0.2591
C -0.0044 0.0743 -0.1728
H 0.2432 -0.0140 0.0155
C -0.0656 -0.0574 0.1757
H -0.0547 0.0411 -0.3746
H 0.1554 0.1117 0.1036
C -0.0861 0.1024 -0.2905
H -0.0394 -0.2167 0.2722
H -0.1909 0.0816 -0.2702
C 0.0640 0.0522 -0.0760

Bonds of each atom but hydrogen, with their lengths:
C1: C2 0.1511, O4 0.1207, C10 0.1534
C2: C1 0.1511, H9 0.1088, H12 0.1093, C16 0.1461
O3: C10 0.1354, H14 0.0969
O4: C1 0.1207
F7: C10 0.1397
C8: C13 0.1460, C16 0.1206
C10: C1 0.1534, O3 0.1354, H5 0.1086, F7 0.1397
C13: H6 0.1089, C8 0.1460, H11 0.1087, H15 0.1088
C16: C2 0.1461, C8 0.1206

Double bond: C1=O4
Triple bond: C8#C16

C10 [C@@H]: H5, O3, F7 clockwise seen from C1

SMILES: CC#CCC(=O)[C@@H](O)F

Atoms in the order of the SMILES: C13, C8, C16, C2, C1, O4, C10, O3, F7